Reaction energies (calculated, gas phase, 298.15 K, machine-learned potential, ±3 kJ/mol)

reaction: reaction enthalpy (kJ/mol)
O=Cc1ccnc(C=O)n1 + hydrogen, [H][H] = O=Cc1ccnc(CO)n1: -95.3
O=Cc1ccnc(C=O)n1 + methylamine, CN = CN=Cc1ccnc(C=O)n1 + water, O: -35.2
O=Cc1ccnc(C=O)n1 + hydroxylamine, NO = O=Cc1nccc(C=NO)n1 + water, O: -64.1
O=Cc1ccnc(C=O)n1 + hydrogen cyanide, C#N = N#CC(O)c1ccnc(C=O)n1: -54.5